## Conformers, computed (gas phase, atoms numbered as in the SMILES, hydrogens last, from a machine-learned potential, ±0.1 kcal/mol)

### C[Si](C)(C)[C@H]1CC[C@H](c2cccs2)C1

{"conformer": "1", "shape": "C1-Si2-C5-C6 176°; C7-C8-C9-C10 131°", "relative_energy_kcal_per_mol": 0.00}
{"conformer": "2", "shape": "C1-Si2-C5-C6 -63°; C7-C8-C9-C10 124°", "relative_energy_kcal_per_mol": 0.10}
{"conformer": "3", "shape": "C1-Si2-C5-C6 56°; C7-C8-C9-C10 -13°", "relative_energy_kcal_per_mol": 0.22}
{"conformer": "4", "shape": "C1-Si2-C5-C6 -65°; C7-C8-C9-C10 -130°", "relative_energy_kcal_per_mol": 0.38}
{"conformer": "5", "shape": "C1-Si2-C5-C6 61°; C7-C8-C9-C10 116°", "relative_energy_kcal_per_mol": 0.42}

### Cc1ccc([C@H]2CC[C@@H](C(F)(F)F)C2)cc1

{"conformer": "1", "shape": "C4-C5-C6-C7 -59°; C8-C9-C10-F11 176°", "relative_energy_kcal_per_mol": 0.00}
{"conformer": "2", "shape": "C4-C5-C6-C7 116°; C8-C9-C10-F11 56°", "relative_energy_kcal_per_mol": 0.04}
{"conformer": "3", "shape": "C4-C5-C6-C7 -112°; C8-C9-C10-F11 177°", "relative_energy_kcal_per_mol": 0.90}
{"conformer": "4", "shape": "C4-C5-C6-C7 4°; C8-C9-C10-F11 57°", "relative_energy_kcal_per_mol": 0.97}
{"conformer": "5", "shape": "C4-C5-C6-C7 -57°; C8-C9-C10-F11 -60°", "relative_energy_kcal_per_mol": 1.13}